# Computed bond strengths of NC(O)(Cc1ccc(F)cc1)C1CC1 (isolated molecules, 298.15 K, ±2 kJ/mol)

bond  radicals formed                    bond dissociation enthalpy (kJ/mol)
C-C   N[C](O)C1CC1 + [CH2]c1ccc(F)cc1    311.0
C-N   [NH2] + O[C](Cc1ccc(F)cc1)C1CC1    366.2
C-H   NC(O)([CH]c1ccc(F)cc1)C1CC1 + [H]  386.2
C-O   N[C](Cc1ccc(F)cc1)C1CC1 + [OH]     396.1
C-C   N[C](O)Cc1ccc(F)cc1 + [CH]1CC1     399.4
N-H   [NH]C(O)(Cc1ccc(F)cc1)C1CC1 + [H]  427.2
O-H   NC([O])(Cc1ccc(F)cc1)C1CC1 + [H]   436.8
C-C   [CH2]C(N)(O)C1CC1 + Fc1cc[c]cc1    443.2
C-H   NC(O)(Cc1ccc(F)cc1)[C]1CC1 + [H]   450.4
C-H   NC(O)(Cc1ccc(F)cc1)C1[CH]C1 + [H]  454.8
C-H   NC(O)(Cc1[c]cc(F)cc1)C1CC1 + [H]   471.3
C-H   NC(O)(Cc1c[c]c(F)cc1)C1CC1 + [H]   481.7
C-F   NC(O)(Cc1cc[c]cc1)C1CC1 + [F]      529.4